## Computed geometry and vibrations of CC(=O)OC[C@@H](C)CN, C6H13NO2 (isolated molecules, Å, at the energy minimum)

Frequencies (harmonic, cm-1): 47, 65, 94, 128, 170, 209, 234, 259, 296, 308, 379, 429, 491, 578, 615, 660, 804, 851, 891, 929, 946, 979, 989, 1049, 1072, 1091, 1101, 1152, 1195, 1211, 1277, 1297, 1334, 1360, 1386, 1398, 1412, 1423, 1437, 1480, 1488, 1500, 1506, 1510, 1515, 1673, 1788, 2966, 3038, 3041, 3066, 3071, 3084, 3113, 3117, 3141, 3146, 3182, 3506, 3592
Zero-point energy: 121.6 kcal/mol
Entropy at 298.15 K (vibrations below 60 cm^-1 counted as 60): 424.4 J/(mol K)
Rotational constants (GHz): 2.188, 1.218, 0.941

22
CC(=O)OC[C@@H](C)CN
C 0.7545 -1.1429 0.5178
C -0.3219 -1.2018 -0.5522
H -1.1829 1.8055 -2.9881
H 1.2572 -0.1443 2.3294
C 0.4468 -0.1131 1.5998
O -0.3433 0.0079 -1.3410
H -1.3056 -1.3650 -0.1203
H 2.9016 -0.9313 0.6752
H 0.7376 -2.1241 1.0003
H -0.1014 -1.9929 -1.2656
H 0.4658 0.8909 1.1533
H -1.5840 -0.0863 1.7353
H -0.8427 0.0720 3.1700
O -2.1206 0.7838 -0.1909
H -1.9709 2.8046 -1.7379
H 2.3655 -1.6522 -0.8428
H 2.1709 0.0774 -0.5746
C 2.1287 -0.8986 -0.0918
N -0.8031 -0.4185 2.2880
H -0.2037 2.5988 -1.7644
C -1.1615 2.1146 -1.9457
C -1.2869 0.9154 -1.0537